## Electron affinities of radicals, calculated (isolated molecules, 298.15 K, ±0.7 kcal/mol)

| radical | anion | electron affinity (kcal/mol) |
| --- | --- | --- |
| NC(=O)O[N]c1ncc(C(=O)c2nc(CCO)n[nH]2)o1 | NC(=O)O[N-]c1ncc(C(=O)c2nc(CCO)n[nH]2)o1 | 73.9 |
| CCOC([O])(C=CF)Cc1nnc(C=O)s1 | CCOC([O-])(C=CF)Cc1nnc(C=O)s1 | 86.4 |
| [NH]C(=O)ONc1ncc(C(=O)c2nc(CCO)n[nH]2)o1 | [NH-]C(=O)ONc1ncc(C(=O)c2nc(CCO)n[nH]2)o1 | 96.5 |
| NC(=O)ONc1ncc(C(=O)C2=NC(CCO)=N[N]2)o1 | NC(=O)ONc1ncc(C(=O)c2nc(CCO)n[n-]2)o1 | 100.5 |